Reaction energies (computed, gas phase, 298.15 K, machine-learned potential, ±0.03 eV):

| reaction | type | ΔH (eV) | Gibbs energy of reaction (eV) |
| --- | --- | --- | --- |
| C1CNC2SCNC2C1 + ClCl (chlorine) → ClC12NCCCC1NCS2 + Cl (hydrogen chloride) | chlorination of a saturated carbon | -1.169 | -1.165 |
| C1CNC2SCNC2C1 + OO (hydrogen peroxide) → O=S1CNC2CCCNC21 + O (water) | oxidation of the sulfur atom with hydrogen peroxide | -2.234 | -2.181 |